Bond strengths (calculated, gas phase, 298.15 K, from a machine-learned potential, ±3 kJ/mol)

CC(=O)Nc1c(Cl)cccc1C(=O)NC1CCCC(S(N)(=O)=O)C1

| bond | radicals formed | bond dissociation enthalpy (kJ/mol) |
| --- | --- | --- |
| C-H | CC(=O)Nc1c(Cl)[c]ccc1C(=O)NC1CCCC(S(N)(=O)=O)C1 + hydrogen atom, [H] | 479.5 |
| C-H | CC(=O)Nc1c(Cl)c[c]cc1C(=O)NC1CCCC(S(N)(=O)=O)C1 + hydrogen atom, [H] | 475.0 |
| C-H | CC(=O)Nc1c(C(=O)NC2CCCC(S(N)(=O)=O)C2)[c]ccc1Cl + hydrogen atom, [H] | 474.7 |
| C-N | CC([NH])=O + NS(=O)(=O)C1CCCC(NC(=O)c2[c]c(Cl)ccc2)C1 | 459.7 |
| N-H | CC(=O)Nc1c(Cl)cccc1C(=O)NC1CCCC(S([NH])(=O)=O)C1 + hydrogen atom, [H] | 451.3 |
| N-H | CC(=O)Nc1c(Cl)cccc1C(=O)[N]C1CCCC(S(N)(=O)=O)C1 + hydrogen atom, [H] | 442.2 |
| N-H | CC(=O)[N]c1c(Cl)cccc1C(=O)NC1CCCC(S(N)(=O)=O)C1 + hydrogen atom, [H] | 423.5 |
| C-C | CC(=O)Nc1[c]cccc1Cl + NS(=O)(=O)C1CCCC(N[C]=O)C1 | 422.9 |
| C-H | CC(=O)Nc1c(Cl)cccc1C(=O)NC1CC[CH]C(S(N)(=O)=O)C1 + hydrogen atom, [H] | 421.3 |
| C-H | CC(=O)Nc1c(Cl)cccc1C(=O)NC1[CH]C(S(N)(=O)=O)CCC1 + hydrogen atom, [H] | 421.3 |
| C-N | CC(=O)Nc1c(Cl)cccc1[C]=O + [NH]C1CCCC(S(N)(=O)=O)C1 | 418.4 |
| C-H | CC(=O)Nc1c(Cl)cccc1C(=O)NC1CCC[C](S(N)(=O)=O)C1 + hydrogen atom, [H] | 417.9 |
| C-H | CC(=O)Nc1c(Cl)cccc1C(=O)NC1[CH]CCC(S(N)(=O)=O)C1 + hydrogen atom, [H] | 417.1 |
| C-H | CC(=O)Nc1c(Cl)cccc1C(=O)NC1C[CH]CC(S(N)(=O)=O)C1 + hydrogen atom, [H] | 415.7 |
| C-N | CC(=O)Nc1c(Cl)cccc1C([NH])=O + NS(=O)(=O)C1C[CH]CCC1 | 411.9 |
| C-H | [CH2]C(=O)Nc1c(Cl)cccc1C(=O)NC1CCCC(S(N)(=O)=O)C1 + hydrogen atom, [H] | 411.8 |
| C-H | CC(=O)Nc1c(Cl)cccc1C(=O)N[C]1CCCC(S(N)(=O)=O)C1 + hydrogen atom, [H] | 394.0 |
| C-Cl | CC(=O)Nc1[c]cccc1C(=O)NC1CCCC(S(N)(=O)=O)C1 + chlorine atom, [Cl] | 392.6 |
| C-C | methyl radical, [CH3] + NS(=O)(=O)C1CCCC(NC(=O)c2cccc(Cl)c2N[C]=O)C1 | 382.6 |
| N-S | CC(=O)Nc1c(Cl)cccc1C(=O)NC1CCCC([S](=O)=O)C1 + amino radical, [NH2] | 333.7 |
| C-N | acetyl radical, C[C]=O + [NH]c1c(Cl)cccc1C(=O)NC1CCCC(S(N)(=O)=O)C1 | 332.4 |
| C-S | CC(=O)Nc1c(Cl)cccc1C(=O)NC1C[CH]CCC1 + N[S](=O)=O | 321.2 |

CC(=O)Nc1c(P(C)C)cccc1C(F)(F)F

| bond | radicals formed | bond dissociation enthalpy (kJ/mol) |
| --- | --- | --- |
| C-F | CC(=O)Nc1c([C](F)F)cccc1P(C)C + fluorine atom, [F] | 506.1 |
| C-H | CC(=O)Nc1c(C(F)(F)F)[c]ccc1P(C)C + hydrogen atom, [H] | 477.1 |
| C-H | CC(=O)Nc1c(P(C)C)c[c]cc1C(F)(F)F + hydrogen atom, [H] | 473.5 |
| C-H | CC(=O)Nc1c(P(C)C)[c]ccc1C(F)(F)F + hydrogen atom, [H] | 464.9 |
| C-N | CC([NH])=O + CP(C)c1[c]c(C(F)(F)F)ccc1 | 451.6 |
| C-C | CC(=O)Nc1[c]cccc1P(C)C + F[C](F)F | 449.5 |
| C-H | [CH2]C(=O)Nc1c(P(C)C)cccc1C(F)(F)F + hydrogen atom, [H] | 420.1 |
| N-H | CC(=O)[N]c1c(P(C)C)cccc1C(F)(F)F + hydrogen atom, [H] | 414.4 |
| C-H | [CH2]P(C)c1cccc(C(F)(F)F)c1NC(C)=O + hydrogen atom, [H] | 409.4 |
| C-C | methyl radical, [CH3] + CP(C)c1cccc(C(F)(F)F)c1N[C]=O | 377.6 |
| C-P | CC(=O)Nc1[c]cccc1C(F)(F)F + C[P]C | 354.1 |
| C-N | acetyl radical, C[C]=O + CP(C)c1cccc(C(F)(F)F)c1[NH] | 344.2 |
| C-P | C[P]c1cccc(C(F)(F)F)c1NC(C)=O + methyl radical, [CH3] | 301.6 |

CC(=O)Nc1c[nH]cc1C(N)=O

| bond | radicals formed | bond dissociation enthalpy (kJ/mol) |
| --- | --- | --- |
| C-H | CC(=O)Nc1[c][nH]cc1C(N)=O + hydrogen atom, [H] | 508.1 |
| C-N | CC([NH])=O + NC(=O)c1[c]c[nH]c1 | 501.9 |
| C-H | CC(=O)Nc1c[nH][c]c1C(N)=O + hydrogen atom, [H] | 497.6 |
| C-C | CC(=O)Nc1[c]c[nH]c1 + N[C]=O | 479.7 |
| N-H | CC(=O)Nc1c[nH]cc1C([NH])=O + hydrogen atom, [H] | 460.9 |
| C-N | CC(=O)Nc1c[nH]cc1[C]=O + amino radical, [NH2] | 412.8 |
| C-H | [CH2]C(=O)Nc1c[nH]cc1C(N)=O + hydrogen atom, [H] | 408.6 |
| N-H | CC(=O)[N]c1c[nH]cc1C(N)=O + hydrogen atom, [H] | 389.2 |
| C-C | methyl radical, [CH3] + NC(=O)c1c[nH]cc1N[C]=O | 375.0 |
| N-H | CC(=O)NC1=C[N]C=C1C(N)=O + hydrogen atom, [H] | 373.6 |
| C-N | acetyl radical, C[C]=O + [NH]c1c[nH]cc1C(N)=O | 365.0 |